## Calculated conformers of CNc1cc([Si](C)(C)C)cnn1 (isolated molecules, atoms numbered as in the SMILES, hydrogens last, machine-learned potential, ±0.4 kJ/mol)

conformer,shape,relative energy (kJ/mol)
1,C1-N2-C3-C4 169°; C4-C5-Si6-C7 0°,0.0
2,C1-N2-C3-C4 20°; C4-C5-Si6-C7 144°,0.9
3,C1-N2-C3-C4 -169°; C4-C5-Si6-C7 175°,1.4